## Calculated vibrations of FC(F)(F)c1occc1O[C@@]12CCCCCN[C@H]1CCC2, C15H20F3NO2 (isolated molecules, harmonic)

Harmonic vibrations (cm^-1): 20, 26, 67, 79, 106, 125, 131, 140, 168, 182, 215, 232, 249, 288, 291, 316, 336, 364, 377, 389, 412, 446, 461, 504, 528, 540, 559, 574, 608, 626, 661, 693, 703, 746, 757, 766, 778, 791, 800, 822, 860, 878, 882, 890, 896, 926, 944, 992, 998, 1013, 1026, 1037, 1061, 1078, 1083, 1104, 1120, 1133, 1147, 1151, 1160, 1169, 1197, 1212, 1221, 1223, 1228, 1230, 1256, 1271, 1290, 1298, 1302, 1318, 1324, 1336, 1341, 1344, 1352, 1372, 1391, 1400, 1404, 1406, 1423, 1481, 1486, 1487, 1491, 1496, 1498, 1505, 1507, 1512, 1520, 1550, 1666, 2935, 2990, 3015, 3030, 3034, 3041, 3052, 3054, 3058, 3060, 3071, 3072, 3078, 3097, 3109, 3115, 3130, 3274, 3294, 3568
Zero-point energy: 9.289 eV
Entropy at 298.15 K (vibrations below 60 cm^-1 counted as 60): 571.8 J/(mol K)
Rotational constants (GHz): 0.577, 0.221, 0.183